A distorted molecule: calculated positions (Å), displacements from the relaxed shape (Å), forces (eV/Å, ±0.009) and work on the way back, half of force times distance (eV); atoms in the order of the SMILES, hydrogens last

# C=C[C@@H](CCO)S/C=C/[C@H]1CO1

atom x y z dx dy dz Fx Fy Fz work
C1 -1.56 2.00 -1.22 0.00 0.00 -0.08 3.00 -1.23 2.88 0.12
C2 -0.50 1.95 -0.23 0.04 -0.07 0.05 -4.97 1.90 -4.35 0.27
C3 0.73 1.23 -0.43 0.01 0.00 0.04 0.43 -0.07 -3.54 0.07
C4 1.98 2.14 -0.47 0.03 0.01 -0.02 -0.99 -1.90 3.37 0.06
C5 3.25 1.34 -0.54 -0.03 -0.03 -0.05 -0.42 0.35 2.95 0.07
O6 3.30 0.36 -1.45 -0.02 -0.04 0.07 0.99 -0.64 -3.25 0.11
S7 0.85 0.07 0.81 -0.04 0.08 -0.06 0.33 -2.92 2.70 0.20
C8 -0.60 -0.99 0.59 -0.07 0.00 0.03 4.43 -2.56 1.60 0.13
C9 -0.58 -2.33 0.89 0.01 -0.04 0.03 -1.43 1.99 -1.05 0.06
C10 -1.82 -3.13 0.73 0.01 -0.05 0.02 0.49 1.68 -0.13 0.04
C11 -3.00 -2.77 1.51 0.01 0.05 -0.03 -0.74 -1.74 1.39 0.07
O12 -2.98 -2.39 0.20 -0.02 0.00 0.02 0.74 -0.17 -1.58 0.02
H13 -1.58 1.31 -2.10 -0.05 -0.08 -0.07 0.11 0.93 0.92 0.07
H14 -2.43 2.57 -0.93 0.01 -0.03 0.04 -0.05 -0.01 -0.40 0.01
H15 -0.64 2.65 0.58 -0.06 0.02 -0.03 0.29 -0.06 0.56 0.02
H16 0.65 0.68 -1.43 -0.03 -0.01 -0.02 0.19 0.81 1.10 0.02
H17 1.91 2.77 0.44 -0.03 0.01 0.01 0.50 -0.36 -0.67 0.01
H18 1.95 2.73 -1.29 0.07 -0.05 0.04 -0.60 2.09 -2.77 0.13
H19 3.48 0.91 0.43 0.01 0.00 -0.05 -0.04 0.08 0.68 0.02
H20 4.02 2.03 -0.72 -0.06 -0.04 -0.03 1.38 0.89 -0.59 0.05
H21 2.75 -0.37 -1.26 -0.08 0.00 -0.05 -0.86 -0.80 0.71 -0.02
H22 -1.34 -0.53 0.12 0.06 -0.05 -0.06 -3.25 1.55 -1.48 0.09
H23 0.27 -2.87 1.21 -0.02 -0.05 -0.01 0.82 -0.10 0.41 0.01
H24 -1.69 -4.12 0.35 0.02 -0.03 0.03 -0.29 -0.39 -0.07 0.00
H25 -3.00 -1.99 2.23 -0.05 0.03 -0.04 0.31 0.50 0.53 0.01
H26 -3.64 -3.62 1.74 0.07 0.00 -0.01 -0.38 0.20 0.07 0.01

Sum of the work: 1.66 eV. Energy above the relaxed shape: 1.69 eV